# Conformers, computed (gas phase, atoms numbered as in the SMILES, hydrogens last, ±0.4 kJ/mol)

## O=C(O)[C@H](NS)B(O)O

| conformer | shape | energy above the lowest (kJ/mol) |
| --- | --- | --- |
| 1 | O1-C2-O3-H10 -177°; O1-C2-C4-N5 -177°; C2-C4-N5-S6 101°; C4-N5-S6-H13 -110°; C2-C4-B7-O8 -38°; hydrogen bond N5-H···O9 2.28 Å; hydrogen bond O8-H···O1 2.02 Å | 0.0 |
| 2 | O1-C2-O3-H10 1°; O1-C2-C4-N5 -135°; C2-C4-N5-S6 63°; C4-N5-S6-H13 -64°; C2-C4-B7-O8 48° | 26.8 |
| 3 | O1-C2-O3-H10 1°; O1-C2-C4-N5 -164°; C2-C4-N5-S6 65°; C4-N5-S6-H13 -109°; C2-C4-B7-O8 121° | 29.3 |
| 4 | O1-C2-O3-H10 1°; O1-C2-C4-N5 -151°; C2-C4-N5-S6 -175°; C4-N5-S6-H13 -108°; C2-C4-B7-O8 90° | 46.6 |

## O=C(O)[C@H](NS)[N+](=O)[O-]

| conformer | shape | energy above the lowest (kJ/mol) |
| --- | --- | --- |
| 1 | O1-C2-O3-H10 -1°; O1-C2-C4-N5 -116°; C2-C4-N5-S6 166°; C4-N5-S6-H13 69°; C2-C4-N7-O8 -62° | 0.0 |
| 2 | O1-C2-O3-H10 171°; O1-C2-C4-N5 0°; C2-C4-N5-S6 173°; C4-N5-S6-H13 74°; C2-C4-N7-O8 -70°; hydrogen bond O3-H···O8 1.96 Å | 2.3 |
| 3 | O1-C2-O3-H10 1°; O1-C2-C4-N5 50°; C2-C4-N5-S6 178°; C4-N5-S6-H13 -114°; C2-C4-N7-O8 -64° | 2.7 |
| 4 | O1-C2-O3-H10 -175°; O1-C2-C4-N5 147°; C2-C4-N5-S6 168°; C4-N5-S6-H13 66°; C2-C4-N7-O8 -89° | 9.6 |
| 5 | O1-C2-O3-H10 2°; O1-C2-C4-N5 -4°; C2-C4-N5-S6 77°; C4-N5-S6-H13 113°; C2-C4-N7-O8 -117° | 14.7 |

## O=C(O)[C@H](NS)c1ccc([N+](=O)[O-])cc1

| conformer | shape | energy above the lowest (kJ/mol) |
| --- | --- | --- |
| 1 | O1-C2-O3-H16 1°; O1-C2-C4-N5 -4°; C2-C4-N5-S6 162°; C4-N5-S6-H19 -65°; C2-C4-C7-C8 81° | 0.0 |
| 2 | O1-C2-O3-H16 1°; O1-C2-C4-N5 -5°; C2-C4-N5-S6 155°; C4-N5-S6-H19 106°; C2-C4-C7-C8 -95° | 0.9 |
| 3 | O1-C2-O3-H16 1°; O1-C2-C4-N5 -140°; C2-C4-N5-S6 172°; C4-N5-S6-H19 63°; C2-C4-C7-C8 67° | 4.5 |
| 4 | O1-C2-O3-H16 -1°; O1-C2-C4-N5 -151°; C2-C4-N5-S6 63°; C4-N5-S6-H19 -66°; C2-C4-C7-C8 48° | 5.7 |
| 5 | O1-C2-O3-H16 -1°; O1-C2-C4-N5 145°; C2-C4-N5-S6 172°; C4-N5-S6-H19 -62°; C2-C4-C7-C8 -101° | 8.8 |